# Computed bond dissociation enthalpy by substituent (gas phase, 298.15 K, from a machine-learned potential, ±0.6 kcal/mol)

substituent,molecule,product,bond dissociation enthalpy (kcal/mol)
acetamido,CCc1cccc(NCNC(C)=O)c1,CCc1c[c]cc(NCNC(C)=O)c1 + [H],112.2
fluoro,CCc1cccc(NCF)c1,CCc1c[c]cc(NCF)c1 + [H],112.5
chloro,CCc1cccc(NCCl)c1,CCc1c[c]cc(NCCl)c1 + [H],112.6
ethyl,CCCNc1cccc(CC)c1,CCCNc1c[c]cc(CC)c1 + [H],112.1
cyano,CCc1cccc(NCC#N)c1,CCc1c[c]cc(NCC#N)c1 + [H],112.5
acetyl,CCc1cccc(NCC(C)=O)c1,CCc1c[c]cc(NCC(C)=O)c1 + [H],112.2
mercapto,CCc1cccc(NCS)c1,CCc1c[c]cc(NCS)c1 + [H],112.4
hydroxy,CCc1cccc(NCO)c1,CCc1c[c]cc(NCO)c1 + [H],112.4